# Isomers, calculated (isolated molecules, 298.15 K, from a machine-learned potential, ±0.3 kcal/mol)

## C14H24O2

isomer,enthalpy above the lowest of these (kcal/mol)
C1COCC[C@H](O[C@H]2CCC[C@H]3CC[C@H]32)C1,0.0
C1COCC[C@H](O[C@H]2CCC[C@@H]3CC[C@@H]32)C1,0.2
C1COCC[C@H](O[C@@H]2CCC[C@H]3CC[C@H]32)C1,0.4
C1COCC[C@H](O[C@H]2CCC[C@H]3CC[C@@H]32)C1,3.2

## C15H31N2O4P

isomer,enthalpy above the lowest of these (kcal/mol)
CNCOC(=O)[C@H]1NC[C@@H]([P@@](CO)COC)C[C@H]1C(C)(C)C,0.0
CNCOC(=O)[C@H]1NC[C@@H]([P@](CO)COC)C[C@@H]1C(C)(C)C,0.2
CNCOC(=O)[C@H]1NC[C@H]([P@@](CO)COC)C[C@H]1C(C)(C)C,1.5
CNCOC(=O)[C@H]1NC[C@H]([P@](CO)COC)C[C@H]1C(C)(C)C,3.7

## C4H6N2O

isomer,enthalpy above the lowest of these (kcal/mol)
C=C[C@H](N)N=C=O,0.0
CC(=N)OCC#N,0.7
CNc1cnco1,2.9
CC#CNC(N)=O,6.9
C/N=C(\C#N)CO,10.3
CC(=O)C(C)=[N+]=[N-],16.2
C/C(CC#N)=N/O,24.4
CC(=[N+]=[N-])[C@H]1CO1,54.1

## C11H20O2

isomer,enthalpy above the lowest of these (kcal/mol)
C=C[C@H](O/C=C\CCO)C(C)(C)C,0.0
C=C[C@H](O/C=C/CCO)C(C)(C)C,0.4

## C9H11F3O3

isomer,enthalpy above the lowest of these (kcal/mol)
C=C[C@]1(CCO)C[C@@]1(C=O)OC(F)(F)F,0.0
C=C[C@]1(CCO)C[C@]1(C=O)OC(F)(F)F,0.3

## C15H18N2O

isomer,enthalpy above the lowest of these (kcal/mol)
C=C[C@H](OC/C=C/N(C)C)c1ccc(C#N)cc1,0.0
C=C[C@H](OC/C=C\N(C)C)c1ccc(C#N)cc1,5.3